Bonds broken and formed (calculated, isolated molecules, 298.15 K, bond dissociation enthalpies in kcal/mol, ±0.6 kcal/mol)

N#CCNC(=O)CC(F)(F)F + S (hydrogen sulfide) -> N#CCS + NC(=O)CC(F)(F)F: ΔH -1.1 kcal/mol
  broken: C-N in N#CCNC(=O)CC(F)(F)F 86.2, S-H in S (hydrogen sulfide) 90.9
  formed: C-S in N#CCS 64.4, N-H in NC(=O)CC(F)(F)F 113.8

Cc1ccc(C2CCCC2=O)cc1 + Br (hydrogen bromide) -> CBr (bromomethane) + O=C1CCCC1c1ccccc1: ΔH 7.6 kcal/mol
  broken: C-C in Cc1ccc(C2CCCC2=O)cc1 103.5, Br-H in Br (hydrogen bromide) 87.2
  formed: C-Br in CBr (bromomethane) 70.2, C-H in O=C1CCCC1c1ccccc1 112.9